Computed conformers (gas phase, atoms numbered as in the SMILES, hydrogens last, machine-learned potential, ±0.1 kcal/mol):

O=C(CCc1ccccc1)C(=O)CC(F)(F)F

conformer: shape | ΔE (kcal/mol)
- 1: O1-C2-C3-C4 -79°; C2-C3-C4-C5 -48°; C3-C4-C5-C6 113°; O1-C2-C11-O12 -144°; C2-C11-C13-C14 -173° | 0.00
- 2: O1-C2-C3-C4 130°; C2-C3-C4-C5 -41°; C3-C4-C5-C6 -64°; O1-C2-C11-O12 153°; C2-C11-C13-C14 -175° | 0.27
- 3: O1-C2-C3-C4 19°; C2-C3-C4-C5 71°; C3-C4-C5-C6 -104°; O1-C2-C11-O12 178°; C2-C11-C13-C14 -179° | 0.87
- 4: O1-C2-C3-C4 0°; C2-C3-C4-C5 180°; C3-C4-C5-C6 -89°; O1-C2-C11-O12 180°; C2-C11-C13-C14 179° | 1.14

O=C(CCc1ccccc1)C(=O)COC(F)(F)F

- 1: O1-C2-C3-C4 75°; C2-C3-C4-C5 53°; C3-C4-C5-C6 -103°; O1-C2-C11-O12 154°; C2-C11-C13-O14 171° | 0.00
- 2: O1-C2-C3-C4 -78°; C2-C3-C4-C5 -47°; C3-C4-C5-C6 -63°; O1-C2-C11-O12 -145°; C2-C11-C13-O14 -176° | 0.03
- 3: O1-C2-C3-C4 -82°; C2-C3-C4-C5 -54°; C3-C4-C5-C6 -76°; O1-C2-C11-O12 -162°; C2-C11-C13-O14 177° | 0.16
- 4: O1-C2-C3-C4 126°; C2-C3-C4-C5 -42°; C3-C4-C5-C6 111°; O1-C2-C11-O12 158°; C2-C11-C13-O14 -176° | 0.52
- 5: O1-C2-C3-C4 -2°; C2-C3-C4-C5 -179°; C3-C4-C5-C6 87°; O1-C2-C11-O12 -178°; C2-C11-C13-O14 -180° | 1.02

O=C(CCl)C(=O)CC(F)(F)F

- 1: O1-C2-C3-Cl4 0°; O1-C2-C5-O6 179°; C2-C5-C7-C8 -180°; C5-C7-C8-F9 180° | 0.00
- 2: O1-C2-C3-Cl4 -109°; O1-C2-C5-O6 -159°; C2-C5-C7-C8 -176°; C5-C7-C8-F9 60° | 0.03
- 3: O1-C2-C3-Cl4 -117°; O1-C2-C5-O6 -148°; C2-C5-C7-C8 82°; C5-C7-C8-F9 61° | 0.10
- 4: O1-C2-C3-Cl4 0°; O1-C2-C5-O6 -164°; C2-C5-C7-C8 91°; C5-C7-C8-F9 -57° | 0.25

O=C(CCl)C(=O)CCCO

- 1: O1-C2-C3-Cl4 1°; O1-C2-C5-O6 155°; C2-C5-C7-C8 -58°; C5-C7-C8-C9 -56°; C7-C8-C9-O10 67° | 0.00
- 2: O1-C2-C3-Cl4 -113°; O1-C2-C5-O6 -152°; C2-C5-C7-C8 175°; C5-C7-C8-C9 -71°; C7-C8-C9-O10 -61° | 1.39
- 3: O1-C2-C3-Cl4 -110°; O1-C2-C5-O6 -157°; C2-C5-C7-C8 -175°; C5-C7-C8-C9 71°; C7-C8-C9-O10 60° | 1.59
- 4: O1-C2-C3-Cl4 1°; O1-C2-C5-O6 177°; C2-C5-C7-C8 179°; C5-C7-C8-C9 178°; C7-C8-C9-O10 -62° | 1.65

O=C(CCl)C(=O)COc1ccccc1

- 1: O1-C2-C3-Cl4 -109°; O1-C2-C5-O6 -152°; C2-C5-C7-O8 178°; C5-C7-O8-C9 -75°; C7-O8-C9-C10 3° | 0.00
- 2: O1-C2-C3-Cl4 119°; O1-C2-C5-O6 137°; C2-C5-C7-O8 -50°; C5-C7-O8-C9 -73°; C7-O8-C9-C10 -2° | 0.19
- 3: O1-C2-C3-Cl4 1°; O1-C2-C5-O6 -179°; C2-C5-C7-O8 179°; C5-C7-O8-C9 77°; C7-O8-C9-C10 179° | 0.30
- 4: O1-C2-C3-Cl4 111°; O1-C2-C5-O6 151°; C2-C5-C7-O8 174°; C5-C7-O8-C9 -75°; C7-O8-C9-C10 179° | 0.36
- 5: O1-C2-C3-Cl4 107°; O1-C2-C5-O6 158°; C2-C5-C7-O8 178°; C5-C7-O8-C9 178°; C7-O8-C9-C10 -179° | 0.65

O=C(CCl)C(=O)Cc1ccccc1

- 1: O1-C2-C3-Cl4 -113°; O1-C2-C5-O6 -146°; C2-C5-C7-C8 72°; C5-C7-C8-C9 77° | 0.00
- 2: O1-C2-C3-Cl4 -1°; O1-C2-C5-O6 -165°; C2-C5-C7-C8 78°; C5-C7-C8-C9 -97° | 0.22
- 3: O1-C2-C3-Cl4 1°; O1-C2-C5-O6 -163°; C2-C5-C7-C8 77°; C5-C7-C8-C9 -100° | 0.22
- 4: O1-C2-C3-Cl4 -103°; O1-C2-C5-O6 -172°; C2-C5-C7-C8 -85°; C5-C7-C8-C9 103° | 0.95